## Reaction thermochemistry, computed (isolated molecules, 298.15 K, from a machine-learned potential, ±0.03 eV)

reaction,type,ΔH (eV)
N#CCOC(=O)CC(N)=O + ClCl -> N#CC(Cl)OC(=O)CC(N)=O + Cl,chlorination of a saturated carbon,-1.013
N#CCOC(=O)CC(N)=O + O -> N + N#CCOC(=O)CC(=O)O,hydrolysis of the C(=O)-N bond,0.150
N#CCOC(=O)CCO -> C=CC(=O)OCC#N + O,loss of water,0.443
N#CCOC(=O)CCO + O -> NC(=O)COC(=O)CCO,addition of water to the C≡N bond,-0.985
N#CCOC(=O)CCc1ccccc1 + O -> N#CCO + O=C(O)CCc1ccccc1,hydrolysis of the C(=O)-O bond,0.132
N#CCOC(=O)CCc1ccccc1 + O -> NC(=O)COC(=O)CCc1ccccc1,addition of water to the C≡N bond,-1.021
N#CCOC(=O)CCl + ClCl -> N#CC(Cl)OC(=O)CCl + Cl,chlorination of a saturated carbon,-1.041
N#CCOC(=O)CCl + C -> C#N + CCOC(=O)CCl,exchange of groups with methane,0.060